Distorted molecules: calculated positions (Å) and forces (kcal/mol/Å, ±0.2); atoms in the order of the SMILES, hydrogens last

O=C(O)[C@H](CC1CC1)c1ccc([N+](=O)[O-])cc1

Energy above the relaxed shape: 56.5 kcal/mol

atom x y z Fx Fy Fz
O1 -0.295 -2.375 -0.922 63.6 44.9 40.4
C2 0.704 -1.819 -0.362 -92.1 -52.7 -47.0
O3 1.878 -2.424 -0.456 40.7 139.9 88.0
C4 0.627 -0.539 0.394 -70.7 21.0 -34.6
C5 -0.573 -0.519 1.404 -29.3 36.1 -64.7
C6 -0.437 -1.473 2.481 58.5 12.1 32.0
C7 -1.599 -1.966 3.190 -113.7 38.6 101.3
C8 -0.916 -2.833 2.325 54.5 -101.5 -4.7
C9 0.513 0.660 -0.597 2.3 -37.0 23.6
C10 1.471 1.653 -0.554 -46.0 9.0 -46.5
C11 1.332 2.723 -1.461 139.5 18.2 123.3
C12 0.312 2.731 -2.233 -53.6 81.7 -123.1
N13 0.202 3.905 -3.212 18.4 31.7 -17.2
O14 -0.748 3.890 -4.034 45.8 7.4 37.9
O15 1.117 4.796 -3.147 -58.9 -47.7 -8.0
C16 -0.578 1.778 -2.456 -8.8 -92.2 89.7
C17 -0.520 0.697 -1.501 -26.0 14.4 -51.4
H18 1.708 -3.152 -0.897 -25.1 -135.5 -82.7
H19 1.492 -0.425 0.896 69.5 9.2 42.3
H20 -0.715 0.517 1.780 9.5 -10.9 -4.0
H21 -1.519 -0.687 0.761 30.6 -1.9 25.7
H22 0.483 -1.385 3.093 -13.8 3.3 -10.9
H23 -2.627 -1.566 2.849 41.1 -14.8 13.7
H24 -1.602 -2.163 4.355 5.2 12.8 -59.7
H25 -0.332 -3.683 2.766 -10.4 24.4 -7.3
H26 -1.319 -3.134 1.420 -20.3 -5.2 -36.8
H27 2.192 1.523 0.161 47.2 7.8 31.4
H28 2.064 3.585 -1.392 -26.5 -27.5 -9.0
H29 -1.313 1.858 -3.152 -42.6 3.6 -41.9
H30 -1.255 -0.122 -1.552 11.5 11.0 0.3

FC(F)(F)c1ccc(C2=CCC2)cc1

Energy above the relaxed shape: 41.8 kcal/mol

atom x y z Fx Fy Fz
F1 2.546 -0.694 3.781 28.2 -112.7 65.4
C2 2.357 0.358 3.206 -40.2 159.3 -81.8
F3 1.779 1.270 4.055 -0.5 -11.3 12.2
F4 3.523 0.983 2.880 3.6 -18.5 0.3
C5 1.446 0.286 1.997 -10.7 -52.0 -7.9
C6 1.598 1.061 0.865 31.5 2.6 70.9
C7 0.806 0.944 -0.180 -121.5 -70.7 -67.8
C8 -0.276 -0.101 -0.262 97.4 16.0 106.4
C9 -1.058 -0.306 -1.390 -46.5 10.5 -23.2
C10 -2.136 -1.113 -1.650 56.6 68.6 -50.0
C11 -2.337 -0.490 -3.000 2.6 10.5 -23.3
C12 -1.163 0.524 -2.701 -37.3 -3.7 41.4
C13 -0.328 -0.957 0.951 -70.2 3.8 -129.1
C14 0.481 -0.760 1.956 63.4 3.7 119.8
H15 2.352 1.777 0.936 25.2 29.3 -8.0
H16 0.770 1.577 -1.021 15.2 19.6 -17.3
H17 -2.595 -1.894 -1.208 -30.7 -53.1 36.3
H18 -2.200 -1.089 -3.897 9.3 -10.2 2.3
H19 -3.264 -0.001 -3.209 -19.2 10.1 7.8
H20 -0.290 0.369 -3.291 11.7 10.8 -16.9
H21 -1.532 1.617 -2.561 22.6 -42.8 -8.4
H22 -1.065 -1.779 0.903 11.9 10.8 8.2
H23 0.434 -1.411 2.900 -2.3 19.7 -37.6

OB(O)/C(=C/CF)C1CC1

Energy above the relaxed shape: 87.2 kcal/mol

atom x y z Fx Fy Fz
O1 -3.026 -0.303 -0.530 6.3 -9.0 2.3
B2 -1.906 0.470 -0.547 -66.3 61.8 -18.2
O3 -2.044 1.808 -0.789 -32.2 32.8 -8.2
C4 -0.526 0.207 -0.371 -20.7 -332.9 60.8
C5 -0.441 -1.509 -0.065 -10.6 114.1 -22.0
C6 0.802 -2.308 0.153 -4.7 7.4 -3.3
F7 0.608 -3.591 -0.345 0.0 -0.3 -0.2
C8 0.714 0.674 -0.372 107.9 98.7 -18.7
C9 0.861 1.842 0.580 25.8 21.6 3.0
C10 1.767 0.650 0.699 -12.8 -5.7 6.4
H11 -3.816 0.215 -0.694 3.6 0.9 0.3
H12 -1.202 2.264 -0.739 -4.1 0.9 -0.8
H13 -1.361 -2.081 -0.023 -2.4 4.6 0.2
H14 1.662 -1.880 -0.356 1.3 0.5 -0.3
H15 1.029 -2.410 1.215 0.2 0.9 1.5
H16 1.078 0.864 -1.376 10.2 5.8 -1.0
H17 1.283 2.763 0.206 2.0 1.4 3.1
H18 0.102 1.958 1.341 -1.4 -2.0 -2.7
H19 1.601 -0.004 1.541 0.2 -0.5 1.4
H20 2.799 0.765 0.404 -2.1 -1.0 -3.4

CCN=[N+]=[N-]

Energy above the relaxed shape: 109.2 kcal/mol

atom x y z Fx Fy Fz
C1 0.550 -0.921 0.598 -109.5 35.8 -118.1
C2 -0.661 0.181 0.221 -40.9 -79.6 320.5
N3 -0.827 0.427 -1.019 -191.8 -72.8 -46.3
N4 0.068 0.914 -1.461 320.4 274.6 -300.8
N5 0.851 1.709 -2.269 -119.5 -136.9 136.8
H6 0.095 -1.824 0.209 23.9 -8.1 -9.1
H7 0.483 -0.915 1.566 11.1 -2.7 127.1
H8 1.336 -0.422 0.143 47.7 -3.7 -15.2
H9 -1.701 -0.204 0.822 59.6 13.9 -48.4
H10 -0.451 1.068 0.968 -1.0 -20.4 -46.6

C=C[C@H](CCO)OC(=O)CO

Energy above the relaxed shape: 20.4 kcal/mol

atom x y z Fx Fy Fz
C1 0.838 1.969 -2.540 -29.5 -77.1 26.6
C2 0.451 0.671 -2.153 29.8 79.2 -9.8
C3 0.581 0.285 -0.716 -63.5 -2.3 -45.5
C4 1.465 -0.833 -0.510 57.3 -16.6 46.3
C5 1.542 -1.309 0.970 6.5 11.9 -3.9
O6 2.000 -0.298 1.878 -40.5 4.5 -14.8
O7 -0.876 -0.195 -0.392 47.9 15.0 -14.6
C8 -1.311 0.145 0.765 19.2 37.8 98.6
O9 -0.669 0.755 1.711 -49.6 -46.6 -79.4
C10 -2.736 -0.341 0.965 -8.9 0.3 34.0
O11 -3.263 -0.042 2.274 29.5 10.3 -10.8
H12 1.142 2.764 -1.859 -1.3 -11.5 -0.1
H13 0.749 2.199 -3.566 2.2 9.4 -21.5
H14 0.123 -0.087 -2.872 3.6 9.4 5.3
H15 0.790 1.144 -0.139 1.8 16.0 20.6
H16 2.485 -0.546 -0.850 -12.3 2.1 8.6
H17 1.231 -1.674 -1.098 -16.2 -23.6 -20.5
H18 2.315 -2.048 1.056 0.4 -17.2 -4.4
H19 0.552 -1.733 1.256 15.7 5.4 1.3
H20 1.187 0.247 1.984 19.2 -1.6 6.3
H21 -2.737 -1.441 0.855 -0.2 11.9 -5.1
H22 -3.390 0.125 0.230 2.6 -3.5 -5.2
H23 -2.571 0.493 2.731 -13.8 -13.1 -12.2

C#CC(=O)C1CC1

Energy above the relaxed shape: 24.6 kcal/mol

atom x y z Fx Fy Fz
C1 2.638 -1.427 1.547 -260.3 112.3 -251.2
C2 1.729 -1.040 0.652 139.2 -59.6 136.0
C3 0.720 -0.601 -0.304 -0.7 0.6 0.7
O4 0.756 -0.963 -1.463 0.8 -0.7 -0.5
C5 -0.329 0.298 0.227 -0.1 0.1 1.0
C6 -0.867 1.341 -0.731 -0.2 0.2 0.1
C7 -1.706 0.164 -0.393 0.9 -0.3 -0.6
H8 3.283 -1.708 2.162 120.6 -52.7 114.4
H9 -0.263 0.551 1.273 0.2 -0.1 -0.2
H10 -0.403 1.353 -1.706 -0.1 0.1 0.0
H11 -1.121 2.299 -0.306 0.2 -0.3 -0.2
H12 -2.546 0.298 0.269 -0.4 0.1 0.3
H13 -1.799 -0.606 -1.143 -0.1 0.1 0.1